Relaxed molecules, calculated positions (pm). Atoms in the order of the SMILES, hydrogens last

atom x y z
C1 207.2 -214.4 -168.7
C2 116.2 -152.6 -72.8
C3 42.2 -102.4 8.0
C4 -50.8 -38.7 102.6
O5 -184.2 -74.8 75.4
O6 -12.8 -81.8 231.0
C7 -45.7 113.4 93.4
C8 -85.9 164.7 -44.8
C9 -78.7 310.5 -51.1
N10 -72.0 425.9 -53.2
H11 298.7 -156.3 -177.4
H12 233.3 -315.1 -136.7
H13 160.9 -220.6 -267.0
H14 -187.6 -170.8 70.9
H15 -74.9 -42.3 292.9
H16 55.1 145.5 118.2
H17 -114.0 153.3 168.7
H18 -187.4 133.2 -68.4
H19 -19.7 123.2 -120.8

Bonds of each atom but hydrogen, with their lengths:
C1: C2 145.9, H11 108.7, H12 108.8, H13 108.8
C2: C1 145.9, C3 120.5
C3: C2 120.5, C4 147.2
C4: C3 147.2, O5 140.8, O6 140.7, C7 152.5
O5: C4 140.8, H14 96.2
O6: C4 140.7, H15 96.2
C7: C4 152.5, C8 152.8, H16 108.7, H17 109.2
C8: C7 152.8, C9 146.1, H18 108.9, H19 109.0
C9: C8 146.1, N10 115.6
N10: C9 115.6

Triple bonds: C2#C3, C9#N10

SMILES: CC#CC(O)(O)CCC#N


atom x y z
C1 19.8 -242.8 260.2
O2 -26.6 -126.1 196.0
C3 41.5 -102.0 74.4
C4 -23.3 19.3 11.9
O5 -163.8 -0.7 1.5
C6 26.6 44.3 -129.7
O7 -14.1 -61.3 -214.9
C8 -22.7 177.7 -183.3
C9 45.3 297.4 -123.7
O10 134.8 292.0 -42.6
H11 -38.4 -255.3 351.0
H12 6.8 -330.6 196.2
H13 125.7 -233.6 286.2
H14 147.8 -82.6 92.8
H15 32.2 -188.5 8.0
H16 -2.1 106.7 74.1
H17 -190.7 -43.7 83.3
H18 135.7 44.1 -129.3
H19 -106.3 -78.8 -192.7
H20 -6.8 181.5 -291.4
H21 -130.5 188.0 -168.1
H22 9.2 395.2 -160.0

Bonds of each atom but hydrogen, with their lengths:
C1: O2 141.0, H11 108.6, H12 109.4, H13 109.4
O2: C1 141.0, C3 141.4
C3: O2 141.4, C4 151.1, H14 109.6, H15 109.4
C4: C3 151.1, O5 142.3, C6 152.2, H16 109.3
O5: C4 142.3, H17 96.2
C6: C4 152.2, O7 141.7, C8 152.0, H18 109.1
O7: C6 141.7, H19 96.4
C8: C6 152.0, C9 150.0, H20 109.3, H21 109.4
C9: C8 150.0, O10 120.9, H22 110.4
O10: C9 120.9

Double bond: C9=O10

C4 [C@H]: H16, O5, C6 anticlockwise seen from C3
C6 [C@@H]: H18, O7, C8 clockwise seen from C4

SMILES: COC[C@H](O)[C@@H](O)CC=O


atom x y z
N1 382.9 -42.5 86.2
C2 279.7 -11.6 169.0
O3 291.4 -4.5 289.7
C4 150.6 14.8 98.6
C5 40.5 39.9 169.6
C6 -91.5 64.6 108.9
O7 -193.9 74.2 170.7
O8 -84.5 76.5 -27.0
C9 -208.2 89.5 -92.4
O10 -266.6 -37.5 -115.4
C11 -226.1 -101.2 -226.8
F12 -94.2 -121.0 -229.9
F13 -286.5 -218.1 -231.3
F14 -257.1 -33.0 -337.6
H15 368.7 -58.5 -11.6
H16 470.8 -67.7 127.7
H17 147.4 12.6 -9.5
H18 44.0 40.5 277.6
H19 -188.1 140.2 -186.2
H20 -278.9 143.1 -30.4

Bonds of each atom but hydrogen, with their lengths:
N1: C2 135.9, H15 100.1, H16 100.4
C2: N1 135.9, O3 121.5, C4 149.4
O3: C2 121.5
C4: C2 149.4, C5 133.4, H17 108.2
C5: C4 133.4, C6 147.4, H18 108.1
C6: C5 147.4, O7 120.0, O8 136.6
O7: C6 120.0
O8: C6 136.6, C9 140.5
C9: O8 140.5, O10 141.7, H19 108.5, H20 108.2
O10: C9 141.7, C11 134.6
C11: O10 134.6, F12 133.4, F13 131.7, F14 133.7
F12: C11 133.4
F13: C11 131.7
F14: C11 133.7

Double bonds: C2=O3, C4=C5, C6=O7

C4=C5 E: C2 and C6 on opposite sides

SMILES: NC(=O)/C=C/C(=O)OCOC(F)(F)F